**Binding of pairs of molecules, computed (isolated molecules, best geometry found, against the relaxed molecules far apart, from a machine-learned potential, ±0.1 kcal/mol)**

{"pair": "C1=COCC1 with benzene (c1ccccc1)", "binding_energy_kcal_per_mol": 3.5}
{"pair": "O=C(F)C[SiH3] with benzene (c1ccccc1)", "binding_energy_kcal_per_mol": 4.9}
{"pair": "N/N=C/C(N)=O with acetylene (C#C)", "binding_energy_kcal_per_mol": 4.9}